Reaction enthalpies from bond strengths (computed, gas phase, 298.15 K, bond dissociation enthalpies in kcal/mol, from a machine-learned potential, ±0.6 kcal/mol):

O=C1CC([N+](=O)[O-])CN1Br + ClCl -> O=C1CC(Cl)([N+](=O)[O-])CN1Br + Cl: ΔH -24.4 kcal/mol
  broken: C-H in O=C1CC([N+](=O)[O-])CN1Br 94.3, Cl-Cl in ClCl 57.8
  formed: C-Cl in O=C1CC(Cl)([N+](=O)[O-])CN1Br 73.5, H-Cl in Cl 103.0

O=C1CC([N+](=O)[O-])CN1CO + CCl -> C + O=C1CC(Cl)([N+](=O)[O-])CN1CO: ΔH -0.5 kcal/mol
  broken: H-C in O=C1CC([N+](=O)[O-])CN1CO 94.2, C-Cl in CCl 83.6
  formed: H-C in C 104.7, C-Cl in O=C1CC(Cl)([N+](=O)[O-])CN1CO 73.6

O=C1CC([N+](=O)[O-])CN1F + ClCl -> O=C1CC(Cl)([N+](=O)[O-])CN1F + Cl: ΔH -23.9 kcal/mol
  broken: C-H in O=C1CC([N+](=O)[O-])CN1F 95.0, Cl-Cl in ClCl 57.8
  formed: C-Cl in O=C1CC(Cl)([N+](=O)[O-])CN1F 73.7, H-Cl in Cl 103.0

O=C1CC(c2ccccc2)CN1CO + N -> NCN1CC(c2ccccc2)CC1=O + O: ΔH -1.5 kcal/mol
  broken: C-O in O=C1CC(c2ccccc2)CN1CO 91.3, N-H in N 107.2
  formed: C-N in NCN1CC(c2ccccc2)CC1=O 81.4, O-H in O 118.6